Vibrations (calculated, isolated molecules, harmonic)

**CS(=O)(=O)[C@@H]1CCCO1, C5H10O3S**

Frequencies (harmonic, cm-1): 71, 78, 160, 185, 220, 262, 279, 333, 382, 506, 526, 593, 692, 736, 786, 871, 906, 944, 956, 962, 973, 982, 1054, 1114, 1121, 1184, 1216, 1226, 1262, 1301, 1314, 1343, 1347, 1353, 1369, 1396, 1458, 1467, 1492, 1506, 1529, 3059, 3065, 3073, 3083, 3087, 3130, 3141, 3149, 3170, 3185
Zero-point energy: 98.1 kcal/mol
Entropy at 298.15 K (vibrations below 60 cm^-1 counted as 60): 394.1 J/(mol K)
Rotational constants (GHz): 2.703, 1.129, 1.014

**C[S@@](=O)[C@@H]1CCCO1, C5H10O2S**

Frequencies (harmonic, cm-1): 65, 93, 159, 208, 226, 269, 296, 364, 383, 592, 682, 712, 759, 881, 898, 937, 942, 946, 958, 986, 1057, 1094, 1107, 1127, 1198, 1212, 1258, 1288, 1302, 1326, 1332, 1354, 1395, 1459, 1472, 1494, 1504, 1535, 3039, 3045, 3057, 3070, 3072, 3119, 3126, 3137, 3151, 3166
Zero-point energy: 94.1 kcal/mol
Entropy at 298.15 K (vibrations below 60 cm^-1 counted as 60): 383.1 J/(mol K)
Rotational constants (GHz): 3.293, 1.329, 1.080